**Conformers (computed, gas phase, atoms numbered as in the SMILES, hydrogens last, ±0.4 kJ/mol)**

CC#Cc1ccc(OC(C)=O)o1:

{"conformer": "1", "shape": "C6-C7-O8-C9 0°; C7-O8-C9-C10 180°", "energy_above_the_lowest_kj_per_mol": 0.0}
{"conformer": "2", "shape": "C6-C7-O8-C9 0°; C7-O8-C9-C10 -180°", "energy_above_the_lowest_kj_per_mol": 1.7}
{"conformer": "3", "shape": "C6-C7-O8-C9 -103°; C7-O8-C9-C10 -178°", "energy_above_the_lowest_kj_per_mol": 2.3}
{"conformer": "4", "shape": "C6-C7-O8-C9 110°; C7-O8-C9-C10 -2°", "energy_above_the_lowest_kj_per_mol": 12.9}

CC#Cc1ccc(P(C)C)o1:

{"conformer": "1", "shape": "C6-C7-P8-C9 130°", "energy_above_the_lowest_kj_per_mol": 0.0}
{"conformer": "2", "shape": "C6-C7-P8-C9 -129°", "energy_above_the_lowest_kj_per_mol": 0.0}
{"conformer": "3", "shape": "C6-C7-P8-C9 -50°", "energy_above_the_lowest_kj_per_mol": 10.2}

CC#Cc1ccc([S@](C)=O)o1:

{"conformer": "1", "shape": "C6-C7-S8-C9 119°", "energy_above_the_lowest_kj_per_mol": 0.0}
{"conformer": "2", "shape": "C6-C7-S8-C9 120°", "energy_above_the_lowest_kj_per_mol": 0.0}
{"conformer": "3", "shape": "C6-C7-S8-C9 -138°", "energy_above_the_lowest_kj_per_mol": 1.7}

CC(=O)Cc1ccc(C(C)(C)C)o1:

{"conformer": "1", "shape": "C1-C2-C4-C5 -40°; C2-C4-C5-C6 116°; C7-C8-C9-C10 0°", "energy_above_the_lowest_kj_per_mol": 0.0}
{"conformer": "2", "shape": "C1-C2-C4-C5 -43°; C2-C4-C5-C6 -93°; C7-C8-C9-C10 -119°", "energy_above_the_lowest_kj_per_mol": 0.9}